# Computed bonds broken and formed (isolated molecules, 298.15 K, bond dissociation enthalpies in kJ/mol, from a machine-learned potential, ±2 kJ/mol)

CC=CC(=O)CC + hydrogen ([H][H]) -> C=CC(=O)CC + methane (C); broken C-C in CC=CC(=O)CC 426.4, H-H in hydrogen ([H][H]) 435.4; formed C-H in C=CC(=O)CC 461.9, C-H in methane (C) 438.0; ΔH 861.8 - 899.9 = -38.1 kJ/mol

FC1Cc2nnoc2C1 + ammonia (N) -> NF + C1Cc2nnoc2C1; broken F-C in FC1Cc2nnoc2C1 465.6, N-H in ammonia (N) 448.6; formed F-N in NF 291.8, C-H in C1Cc2nnoc2C1 407.1; ΔH 914.2 - 698.9 = 215.3 kJ/mol

CCC1CC(C)OC1=O + ammonia (N) -> CCC1CC(N)OC1=O + methane (C); broken C-C in CCC1CC(C)OC1=O 376.8, N-H in ammonia (N) 448.6; formed C-N in CCC1CC(N)OC1=O 383.7, C-H in methane (C) 438.0; ΔH 825.4 - 821.7 = 3.7 kJ/mol